**Bond strengths (computed, gas phase, 298.15 K, ±0.5 kcal/mol)**

CSC[Si](C)(C)c1cncnc1P(C)C

bond,radicals formed,bond dissociation enthalpy (kcal/mol)
C-H,CSC[Si](C)(C)c1cn[c]nc1P(C)C + [H] (hydrogen atom),107.8
C-Si,CSC[Si](C)C + CP(C)c1[c]cncn1,106.7
C-H,CSC[Si](C)(C)c1[c]ncnc1P(C)C + [H] (hydrogen atom),105.2
C-H,[CH2][Si](C)(CSC)c1cncnc1P(C)C + [H] (hydrogen atom),101.4
C-H,[CH2]P(C)c1ncncc1[Si](C)(C)CSC + [H] (hydrogen atom),98.7
C-H,[CH2]SC[Si](C)(C)c1cncnc1P(C)C + [H] (hydrogen atom),93.7
C-Si,CSC[Si](C)c1cncnc1P(C)C + [CH3] (methyl radical),91.5
C-H,CS[CH][Si](C)(C)c1cncnc1P(C)C + [H] (hydrogen atom),88.3
C-Si,[CH2]SC + C[Si](C)c1cncnc1P(C)C,83.9
C-P,CSC[Si](C)(C)c1[c]ncnc1 + C[P]C,80.0
C-S,C[S] + [CH2][Si](C)(C)c1cncnc1P(C)C,72.2
C-P,C[P]c1ncncc1[Si](C)(C)CSC + [CH3] (methyl radical),72.2
C-S,[CH3] (methyl radical) + CP(C)c1ncncc1[Si](C)(C)C[S],71.0

NC(=O)c1cccc(NC(=O)CCO)c1

bond,radicals formed,bond dissociation enthalpy (kcal/mol)
C-H,NC(=O)c1cc[c]c(NC(=O)CCO)c1 + [H] (hydrogen atom),113.3
C-H,NC(=O)c1c[c]cc(NC(=O)CCO)c1 + [H] (hydrogen atom),112.9
C-N,NC(=O)c1c[c]ccc1 + [NH]C(=O)CCO,111.8
C-H,NC(=O)c1[c]ccc(NC(=O)CCO)c1 + [H] (hydrogen atom),111.7
N-H,[NH]C(=O)c1cccc(NC(=O)CCO)c1 + [H] (hydrogen atom),110.9
C-H,NC(=O)c1[c]c(NC(=O)CCO)ccc1 + [H] (hydrogen atom),110.5
O-H,NC(=O)c1cccc(NC(=O)CC[O])c1 + [H] (hydrogen atom),107.0
C-C,N[C]=O + O=C(CCO)Nc1c[c]ccc1,101.2
C-N,[NH2] (amino radical) + O=[C]c1cccc(NC(=O)CCO)c1,98.8
N-H,NC(=O)c1cccc([N]C(=O)CCO)c1 + [H] (hydrogen atom),97.1
C-O,[CH2]CC(=O)Nc1cccc(C(N)=O)c1 + [OH] (hydroxyl radical),96.9
C-H,NC(=O)c1cccc(NC(=O)[CH]CO)c1 + [H] (hydrogen atom),95.7
C-H,NC(=O)c1cccc(NC(=O)C[CH]O)c1 + [H] (hydrogen atom),94.3
C-C,NC(=O)c1cccc(N[C]=O)c1 + [CH2]CO,90.5
C-N,[NH]c1cccc(C(N)=O)c1 + O=[C]CCO,85.6
C-C,[CH2]C(=O)Nc1cccc(C(N)=O)c1 + [CH2]O,85.2

CC(C)(C)C1NC1Cl

bond,radicals formed,bond dissociation enthalpy (kcal/mol)
C-H,CC(C)(C)[C]1NC1Cl + [H] (hydrogen atom),103.7
C-H,[CH2]C(C)(C)C1NC1Cl + [H] (hydrogen atom),102.7
C-H,CC(C)(C)C1N[C]1Cl + [H] (hydrogen atom),102.0
N-H,CC(C)(C)C1[N]C1Cl + [H] (hydrogen atom),96.9
C-C,C[C](C)C (tert-butyl radical) + ClC1[CH]N1,95.2
C-Cl,CC(C)(C)C1[CH]N1 + [Cl] (chlorine atom),89.6
C-C,[CH3] (methyl radical) + C[C](C)C1NC1Cl,85.5

CSCN(C)C(=O)CS(C)(=O)=O

bond,radicals formed,bond dissociation enthalpy (kcal/mol)
C-H,[CH2]S(=O)(=O)CC(=O)N(C)CSC + [H] (hydrogen atom),104.6
C-H,CSCN(C)C(=O)[CH]S(C)(=O)=O + [H] (hydrogen atom),101.6
C-N,C[N]CSC + CS(=O)(=O)C[C]=O,96.8
C-H,[CH2]SCN(C)C(=O)CS(C)(=O)=O + [H] (hydrogen atom),96.1
C-H,[CH2]N(CSC)C(=O)CS(C)(=O)=O + [H] (hydrogen atom),94.9
C-H,CS[CH]N(C)C(=O)CS(C)(=O)=O + [H] (hydrogen atom),92.4
C-N,CSC[N]C(=O)CS(C)(=O)=O + [CH3] (methyl radical),90.6
C-C,CSCN(C)[C]=O + [CH2]S(C)(=O)=O,89.3
C-N,[CH2]SC + C[N]C(=O)CS(C)(=O)=O,85.2
C-S,[CH3] (methyl radical) + CN(C[S])C(=O)CS(C)(=O)=O,76.3
C-S,CSCN(C)C(=O)C[S](=O)=O + [CH3] (methyl radical),74.8
C-S,[CH2]C(=O)N(C)CSC + C[S](=O)=O,69.6
C-S,C[S] + [CH2]N(C)C(=O)CS(C)(=O)=O,68.1

C#Cc1cc(SC)ccn1

bond,radicals formed,bond dissociation enthalpy (kcal/mol)
C-C,[C]#C + CSc1c[c]ncc1,132.8
C-H,[C]#Cc1cc(SC)ccn1 + [H] (hydrogen atom),132.5
C-H,C#Cc1[c]c(SC)ccn1 + [H] (hydrogen atom),113.3
C-H,C#Cc1cc(SC)[c]cn1 + [H] (hydrogen atom),113.3
C-H,C#Cc1cc(SC)c[c]n1 + [H] (hydrogen atom),107.2
C-H,C#Cc1cc(S[CH2])ccn1 + [H] (hydrogen atom),95.0
C-S,C#Cc1c[c]ccn1 + C[S],87.2
C-S,C#Cc1cc([S])ccn1 + [CH3] (methyl radical),71.8

CC(C)C1CCC(F)C(C(F)(F)F)C1

bond,radicals formed,bond dissociation enthalpy (kcal/mol)
C-F,CC(C)C1CCC(F)C([C](F)F)C1 + [F] (fluorine atom),126.8
C-F,CC(C)C1CC[CH]C(C(F)(F)F)C1 + [F] (fluorine atom),113.4
C-H,[CH2]C(C)C1CCC(F)C(C(F)(F)F)C1 + [H] (hydrogen atom),101.5
C-H,CC(C)C1C[CH]C(F)C(C(F)(F)F)C1 + [H] (hydrogen atom),100.1
C-H,CC(C)C1CCC(F)[C](C(F)(F)F)C1 + [H] (hydrogen atom),99.6
C-H,CC(C)C1CC[C](F)C(C(F)(F)F)C1 + [H] (hydrogen atom),99.5
C-H,CC(C)C1[CH]C(C(F)(F)F)C(F)CC1 + [H] (hydrogen atom),99.5
C-H,CC(C)C1[CH]CC(F)C(C(F)(F)F)C1 + [H] (hydrogen atom),99.3
C-C,CC(C)C1C[CH]C(F)CC1 + F[C](F)F,99.2
C-H,CC(C)[C]1CCC(F)C(C(F)(F)F)C1 + [H] (hydrogen atom),97.1
C-H,C[C](C)C1CCC(F)C(C(F)(F)F)C1 + [H] (hydrogen atom),96.5
C-C,[CH3] (methyl radical) + C[CH]C1CCC(F)C(C(F)(F)F)C1,87.5
C-C,C[CH]C (isopropyl radical) + FC1CC[CH]CC1C(F)(F)F,86.0

NCc1cc(CN)on1

bond,radicals formed,bond dissociation enthalpy (kcal/mol)
C-H,NCc1[c]c(CN)on1 + [H] (hydrogen atom),121.1
C-C,NCc1c[c]on1 + [CH2]N,103.4
N-H,[NH]Cc1cc(CN)no1 + [H] (hydrogen atom),101.5
N-H,[NH]Cc1cc(CN)on1 + [H] (hydrogen atom),101.4
C-C,[CH2]N + NCc1c[c]no1,101.1
C-H,N[CH]c1cc(CN)on1 + [H] (hydrogen atom),83.7
C-H,N[CH]c1cc(CN)no1 + [H] (hydrogen atom),81.1
C-N,[NH2] (amino radical) + [CH2]c1cc(CN)on1,76.3
C-N,[CH2]c1cc(CN)no1 + [NH2] (amino radical),72.9

NCC(CC1CC1)[N+](=O)[O-]

bond,radicals formed,bond dissociation enthalpy (kcal/mol)
C-H,NCC(CC1[CH]C1)[N+](=O)[O-] + [H] (hydrogen atom),109.2
C-H,NCC(C[C]1CC1)[N+](=O)[O-] + [H] (hydrogen atom),105.6
N-H,[NH]CC(CC1CC1)[N+](=O)[O-] + [H] (hydrogen atom),100.3
C-C,[CH2]C(CN)[N+](=O)[O-] + [CH]1CC1,99.3
C-H,NCC([CH]C1CC1)[N+](=O)[O-] + [H] (hydrogen atom),96.0
C-H,NC[C](CC1CC1)[N+](=O)[O-] + [H] (hydrogen atom),95.1
C-H,N[CH]C(CC1CC1)[N+](=O)[O-] + [H] (hydrogen atom),90.1
C-N,[NH2] (amino radical) + [CH2]C(CC1CC1)[N+](=O)[O-],86.6
C-C,NC[CH][N+](=O)[O-] + [CH2]C1CC1,85.2
C-C,[CH2]N + O=[N+]([O-])[CH]CC1CC1,80.8
C-N,NC[CH]CC1CC1 + O=[N+][O-],63.9